Computed positions (Å) and forces (meV/Å, ±9), a distorted molecule. Atoms in the order of the SMILES, hydrogens last

## CN(C)CC(=S)OCCC(=O)O

Energy above the relaxed shape: 7861 meV

Positions:
C1 -1.932 -0.511 -0.353
N2 -1.363 -0.756 0.828
C3 -2.013 -1.620 1.836
C4 -1.181 0.713 1.500
C5 -0.216 1.492 0.838
S6 -0.559 3.003 0.537
O7 0.862 0.744 0.390
C8 1.723 1.605 -0.521
C9 2.651 0.449 -1.066
C10 2.163 -0.610 -2.016
O11 0.870 -0.195 -2.585
O12 2.732 -1.732 -1.954
H13 -2.887 -0.133 -0.393
H14 -1.356 -0.071 -0.948
H15 -1.901 -1.587 -0.767
H16 -2.136 -2.609 1.339
H17 -1.533 -1.609 2.603
H18 -3.068 -1.165 2.000
H19 -2.032 0.997 1.563
H20 -0.774 0.252 2.477
H21 1.274 2.104 -1.237
H22 2.222 2.254 0.077
H23 3.169 -0.190 -0.140
H24 3.550 0.941 -1.585
H25 2.179 -2.205 -2.876

Forces:
C1 -3743 -7754 88
N2 3269 2420 5589
C3 -7509 1315 -10947
C4 9272 -10142 2108
C5 1967 -1630 -1643
S6 129 2431 -518
O7 -1059 3404 -622
C8 1588 -7637 2135
C9 3538 -12 1594
C10 -8969 6871 -9
O11 7344 -3586 1894
O12 -1939 -3594 -5313
H13 -2709 1011 110
H14 4841 4151 -4771
H15 -961 1311 -419
H16 79 527 727
H17 5621 -244 8886
H18 1147 -1030 222
H19 -10124 4411 1049
H20 -501 1684 -907
H21 -2893 1859 -3389
H22 1799 1723 1772
H23 -1349 1889 -2126
H24 -1023 -616 689
H25 2185 1239 3801